Bond dissociation enthalpies (computed, isolated molecules, 298.15 K, from a machine-learned potential, ±1.9 kJ/mol)

**CCC(=O)CCC(=O)F**

bond  radicals formed                              bond dissociation enthalpy (kJ/mol)
C-F   CCC(=O)CC[C]=O + fluorine atom ([F])         511.4
C-H   [CH2]CC(=O)CCC(=O)F + hydrogen atom ([H])    426.0
C-C   [CH2]CC(=O)CC + O=[C]F                       409.9
C-H   CCC(=O)C[CH]C(=O)F + hydrogen atom ([H])     399.1
C-H   CCC(=O)[CH]CC(=O)F + hydrogen atom ([H])     394.1
C-H   C[CH]C(=O)CCC(=O)F + hydrogen atom ([H])     382.9
C-C   ethyl radical ([CH2]C) + O=[C]CCC(=O)F       359.4
C-C   CC[C]=O + [CH2]CC(=O)F                       356.5
C-C   methyl radical ([CH3]) + [CH2]C(=O)CCC(=O)F  355.6
C-C   [CH2]C(=O)CC + [CH2]C(=O)F                   342.7

**CC(O)=CC(F)F**

bond  radicals formed                         bond dissociation enthalpy (kJ/mol)
C-H   CC(O)=[C]C(F)F + hydrogen atom ([H])    479.9
C-O   C[C]=CC(F)F + hydroxyl radical ([OH])   460.7
C-C   [CH]=C(C)O + F[CH]F                     451.0
C-F   CC(O)=C[CH]F + fluorine atom ([F])      439.8
C-C   methyl radical ([CH3]) + O[C]=CC(F)F    433.8
C-H   CC(O)=C[C](F)F + hydrogen atom ([H])    388.4
C-H   [CH2]C(O)=CC(F)F + hydrogen atom ([H])  381.3
O-H   CC([O])=CC(F)F + hydrogen atom ([H])    362.1

**CC(=S)OCC(F)F**

bond  radicals formed                          bond dissociation enthalpy (kJ/mol)
C-F   CC(=S)OC[CH]F + fluorine atom ([F])      498.3
C-H   CC(=S)OC[C](F)F + hydrogen atom ([H])    426.8
C-H   CC(=S)O[CH]C(F)F + hydrogen atom ([H])   416.7
C-O   C[C]=S + [O]CC(F)F                       397.5
C-C   [CH2]OC(C)=S + F[CH]F                    385.6
C-C   methyl radical ([CH3]) + FC(F)CO[C]=S    383.7
C-H   [CH2]C(=S)OCC(F)F + hydrogen atom ([H])  383.6
C-O   CC([O])=S + [CH2]C(F)F                   265.1

**NCCNC(=O)OCN**

bond  radicals formed                          bond dissociation enthalpy (kJ/mol)
N-H   NCC[N]C(=O)OCN + hydrogen atom ([H])     449.9
N-H   [NH]COC(=O)NCCN + hydrogen atom ([H])    430.1
N-H   [NH]CCNC(=O)OCN + hydrogen atom ([H])    423.2
C-N   [NH]CCN + NCO[C]=O                       420.7
C-H   N[CH]OC(=O)NCCN + hydrogen atom ([H])    411.5
C-O   NCCN[C]=O + NC[O]                        410.2
C-N   [CH2]CN + [NH]C(=O)OCN                   403.8
C-H   NC[CH]NC(=O)OCN + hydrogen atom ([H])    387.1
C-H   N[CH]CNC(=O)OCN + hydrogen atom ([H])    382.4
C-N   [CH2]OC(=O)NCCN + amino radical ([NH2])  376.4
C-N   amino radical ([NH2]) + [CH2]CNC(=O)OCN  367.1
C-O   NCCNC([O])=O + [CH2]N                    361.3
C-C   [CH2]N + [CH2]NC(=O)OCN                  317.6

**COc1ccc(F)o1**

bond  radicals formed                         bond dissociation enthalpy (kJ/mol)
C-F   COc1cc[c]o1 + fluorine atom ([F])       545.5
C-H   COc1c[c]c(F)o1 + hydrogen atom ([H])    508.9
C-H   COc1[c]cc(F)o1 + hydrogen atom ([H])    506.4
C-O   methoxy radical (C[O]) + Fc1cc[c]o1     456.0
C-H   [CH2]Oc1ccc(F)o1 + hydrogen atom ([H])  414.6
C-O   methyl radical ([CH3]) + [O]c1ccc(F)o1  177.9

**CCOS(=O)(=O)OC**

bond  radicals formed                             bond dissociation enthalpy (kJ/mol)
C-H   [CH2]COS(=O)(=O)OC + hydrogen atom ([H])    431.7
C-H   [CH2]OS(=O)(=O)OCC + hydrogen atom ([H])    421.8
C-H   C[CH]OS(=O)(=O)OC + hydrogen atom ([H])     414.1
C-C   methyl radical ([CH3]) + [CH2]OS(=O)(=O)OC  386.4
C-O   ethyl radical ([CH2]C) + COS([O])(=O)=O     375.3
C-O   CCOS([O])(=O)=O + methyl radical ([CH3])    364.3
O-S   CC[O] + CO[S](=O)=O                         356.1
O-S   CCO[S](=O)=O + methoxy radical (C[O])       353.7